Distorted molecules, computed positions (Å) and forces (eV/Å, ±0.009). Atoms in the order of the SMILES, hydrogens last

CC/C(C)=C\F

Energy above the relaxed shape: 0.547 eV

atom x y z Fx Fy Fz
C1 -0.830 -1.004 1.334 0.139 -1.262 -1.718
C2 -0.882 0.238 0.395 -0.644 1.749 3.632
C3 0.249 0.390 -0.562 -2.148 -1.015 0.227
C4 1.624 0.577 -0.059 -0.164 0.251 -1.086
C5 -0.059 0.237 -1.836 0.414 0.607 -2.009
F6 -1.329 0.103 -2.385 1.352 0.011 1.051
H7 -1.670 -1.062 2.025 0.025 0.306 -0.068
H8 -0.947 -1.850 0.618 0.154 0.046 0.804
H9 0.103 -1.183 1.905 -0.423 0.494 -0.449
H10 -0.832 1.088 1.218 -0.161 -0.898 -1.952
H11 -1.892 0.296 -0.087 1.091 -0.073 0.356
H12 1.902 -0.263 0.550 0.341 -0.149 0.393
H13 1.610 1.503 0.486 0.372 0.292 0.581
H14 2.304 0.689 -0.906 0.129 -0.121 0.228
H15 0.700 0.361 -2.612 -0.475 -0.236 0.010

Bond to hydrogen, length, relaxed length, force on H away from its neighbour:
C1–H7 1.089 1.088 -0.079
C1–H8 1.114 1.088 -0.568
C1–H9 1.108 1.090 -0.667
C2–H10 1.184 1.093 -2.008
C2–H11 1.121 1.088 -1.140
C4–H12 1.074 1.090 0.428
C4–H13 1.075 1.092 0.541
C4–H14 1.092 1.088 -0.109
C5–H15 1.093 1.080 -0.364

CC(C)CC(=S)CF

Energy above the relaxed shape: 0.977 eV

atom x y z Fx Fy Fz
C1 -0.078 -0.923 2.008 -1.835 1.607 1.243
C2 -0.202 -0.506 0.583 -2.228 2.950 -1.279
C3 -1.668 0.079 0.323 0.767 -0.448 1.155
C4 0.742 0.709 0.180 2.843 -5.849 0.320
C5 0.699 1.099 -1.191 0.734 -1.747 -2.936
S6 0.263 2.520 -1.796 -0.178 0.511 -0.056
C7 1.079 -0.069 -2.238 -0.490 1.848 1.185
F8 1.919 -0.985 -1.679 0.173 -0.655 0.489
H9 0.857 -1.292 2.252 1.890 -1.124 0.290
H10 -0.198 -0.049 2.708 -0.050 -0.513 -0.774
H11 -0.872 -1.621 2.319 0.415 0.046 -0.344
H12 -0.092 -1.326 -0.085 0.507 -0.688 -0.521
H13 -1.881 0.389 -0.696 0.370 0.017 -0.130
H14 -1.774 0.981 0.987 -0.268 -0.966 -0.531
H15 -2.382 -0.722 0.557 -0.070 0.492 0.246
H16 1.804 0.211 0.390 -1.708 1.442 -0.449
H17 0.592 1.498 0.767 -0.613 3.010 2.659
H18 1.647 0.361 -3.065 -0.740 0.039 -0.146
H19 0.112 -0.542 -2.468 0.482 0.029 -0.419

Bond to hydrogen, length, relaxed length, force on H away from its neighbour:
C1–H9 1.034 1.090 2.178
C1–H10 1.126 1.091 -0.874
C1–H11 1.102 1.090 -0.425
C2–H12 1.063 1.093 0.910
C3–H13 1.086 1.090 0.054
C3–H14 1.125 1.091 -1.063
C3–H15 1.098 1.091 -0.261
C4–H16 1.192 1.092 -2.204
C4–H17 0.995 1.090 4.049
C7–H18 1.092 1.086 -0.259
C7–H19 1.101 1.093 -0.348

COC(=O)C[C@H](C#N)CC=O

Energy above the relaxed shape: 0.594 eV

atom x y z Fx Fy Fz
C1 1.782 -0.559 2.807 -0.027 0.012 -0.008
O2 1.408 -1.047 1.511 -0.025 -0.005 -0.026
C3 0.292 -0.507 1.015 0.024 0.015 0.050
O4 -0.374 0.313 1.600 0.000 -0.012 -0.020
C5 -0.022 -1.038 -0.360 0.034 -0.029 0.024
C6 -0.027 0.073 -1.427 -0.004 -0.003 -0.004
C7 1.275 0.747 -1.454 8.000 4.197 0.076
N8 2.401 1.340 -1.440 -7.989 -4.199 -0.093
C9 -1.138 1.108 -1.248 -0.035 0.025 -0.004
C10 -2.501 0.543 -1.531 -0.016 -0.044 -0.031
O11 -2.700 -0.576 -1.940 0.016 0.034 0.018
H12 1.004 -0.784 3.530 0.001 0.000 0.006
H13 1.937 0.515 2.767 0.009 0.007 0.002
H14 2.702 -1.073 3.054 0.017 -0.010 0.006
H15 0.707 -1.797 -0.629 -0.016 0.010 -0.002
H16 -1.012 -1.490 -0.339 -0.011 -0.005 -0.010
H17 -0.167 -0.415 -2.393 0.006 0.004 -0.005
H18 -0.989 1.948 -1.930 0.003 0.004 -0.004
H19 -1.133 1.520 -0.238 0.005 -0.001 0.015
H20 -3.343 1.233 -1.353 0.008 0.002 0.010

Bond to hydrogen, length, relaxed length, force on H away from its neighbour:
C1–H12 1.086 1.086 0.003
C1–H13 1.086 1.086 0.008
C1–H14 1.082 1.082 0.021
C5–H15 1.086 1.086 -0.017
C5–H16 1.089 1.089 0.012
C6–H17 1.091 1.091 0.002
C9–H18 1.092 1.092 0.006
C9–H19 1.091 1.091 0.014
C10–H20 1.103 1.103 -0.003